Computed proton affinities (isolated molecules, 298.15 K, ±0.5 kcal/mol):

C#CC(CO)CCCl:

{"ion_formed": "C#CC(C[OH2+])CCCl", "atom": "O", "proton_affinity_kcal_per_mol": 197.6}

C#CC(CS)CCOC(C)=O:

{"ion_formed": "C#CC(CS)CCOC(C)=[OH+]", "atom": "O", "proton_affinity_kcal_per_mol": 201.9}
{"ion_formed": "C#CC(CS)CC[OH+]C(C)=O", "atom": "O", "proton_affinity_kcal_per_mol": 195.3}
{"ion_formed": "C#CC(C[SH2+])CCOC(C)=O", "atom": "S", "proton_affinity_kcal_per_mol": 192.5}

C#CCC(CCC#N)C(C)=O:

{"ion_formed": "C#CCC(CCC#N)C(C)=[OH+]", "atom": "O", "proton_affinity_kcal_per_mol": 199.3}
{"ion_formed": "C#CCC(CCC#[NH+])C(C)=O", "atom": "N", "proton_affinity_kcal_per_mol": 194.0}

C#CCC(CCC#N)[N+](=O)[O-]:

{"ion_formed": "C#CCC(CCC#[NH+])[N+](=O)[O-]", "atom": "N", "proton_affinity_kcal_per_mol": 190.5}